# Heats of reaction, calculated (gas phase, 298.15 K, ±3 kJ/mol)

{"reaction": "COC(O)C(=O)OCC=O + methylamine (CN) ⇌ CN=CCOC(=O)C(O)OC + water (O)", "delta_h_kj_per_mol": -24.5}
{"reaction": "COC(O)C(=O)OCC=O + hydrogen peroxide (OO) ⇌ COC(O)C(=O)OCC(=O)O + water (O)", "delta_h_kj_per_mol": -369.1}
{"reaction": "COC(O)C(=O)OCC=O + hydroxylamine (NO) ⇌ COC(O)C(=O)OCC=NO + water (O)", "delta_h_kj_per_mol": -57.3}
{"reaction": "COC(O)C(=O)OCC=O + hydrogen ([H][H]) ⇌ COC(O)C(=O)OCCO", "delta_h_kj_per_mol": -86.8}